## Computed bond strengths of CCCN=O (gas phase, 298.15 K, from a machine-learned potential, ±1.7 kJ/mol)

bond: radicals formed | bond dissociation enthalpy (kJ/mol)
C-H: [CH2]CCN=O + hydrogen atom, [H] | 425.3
C-H: C[CH]CN=O + hydrogen atom, [H] | 406.5
C-C: methyl radical, [CH3] + [CH2]CN=O | 370.3
C-H: CC[CH]N=O + hydrogen atom, [H] | 288.9
C-C: ethyl radical, [CH2]C + [CH2]N=O | 249.6
C-N: [CH2]CC + [N]=O | 167.9